**Bond strengths, calculated (isolated molecules, 298.15 K, some bonds left out, machine-learned potential, ±2 kJ/mol)**

**NC(=O)C=CC1CCC1**

bond,radicals formed,bond dissociation enthalpy (kJ/mol)
C-N,[NH2] + O=[C]C=CC1CCC1,408.1
C-C,N[C]=O + [CH]=CC1CCC1,418.5
C-C,[CH]=CC(N)=O + [CH]1CCC1,430.6
N-H,[NH]C(=O)C=CC1CCC1 + [H],469.1
C-H,NC(=O)[C]=CC1CCC1 + [H],462.2
C-H,NC(=O)C=[C]C1CCC1 + [H],453.9
C-H,NC(=O)C=C[C]1CCC1 + [H],344.5
C-H,NC(=O)C=CC1[CH]CC1 + [H],421.5
C-H,NC(=O)C=CC1C[CH]C1 + [H],419.8

**CS(=O)CC(=O)C=CO**

bond,radicals formed,bond dissociation enthalpy (kJ/mol)
C-S,[CH3] + O=[S]CC(=O)C=CO,231.7
C-S,C[S]=O + [CH2]C(=O)C=CO,198.0
C-C,[CH2]S(C)=O + O=[C]C=CO,365.5
C-C,CS(=O)C[C]=O + [CH]=CO,456.4
C-O,[CH]=CC(=O)CS(C)=O + [OH],499.7
C-H,[CH2]S(=O)CC(=O)C=CO + [H],425.9
C-H,CS(=O)[CH]C(=O)C=CO + [H],390.9
C-H,CS(=O)CC(=O)[C]=CO + [H],481.3
O-H,CS(=O)CC(=O)C=C[O] + [H],395.6

**COC(=O)C1CC(C(F)(F)F)CCC1=O**

bond,radicals formed,bond dissociation enthalpy (kJ/mol)
C-O,[CH3] + [O]C(=O)C1CC(C(F)(F)F)CCC1=O,374.1
C-O,C[O] + O=[C]C1CC(C(F)(F)F)CCC1=O,420.7
C-C,CO[C]=O + O=C1[CH]CC(C(F)(F)F)CC1,347.7
C-C,COC(=O)C1C[CH]CCC1=O + F[C](F)F,416.5
C-F,COC(=O)C1CC([C](F)F)CCC1=O + [F],533.6
C-H,[CH2]OC(=O)C1CC(C(F)(F)F)CCC1=O + [H],417.8
C-H,COC(=O)[C]1CC(C(F)(F)F)CCC1=O + [H],385.3
C-H,COC(=O)C1[CH]C(C(F)(F)F)CCC1=O + [H],416.7
C-H,COC(=O)C1C[C](C(F)(F)F)CCC1=O + [H],418.1
C-H,COC(=O)C1CC(C(F)(F)F)[CH]CC1=O + [H],418.0
C-H,COC(=O)C1CC(C(F)(F)F)C[CH]C1=O + [H],384.4

**CSCC1CCCOC1**

bond,radicals formed,bond dissociation enthalpy (kJ/mol)
C-S,[CH3] + [S]CC1CCCOC1,306.7
C-S,C[S] + [CH2]C1CCCOC1,304.7
C-C,[CH2]SC + [CH]1CCCOC1,344.6
C-H,[CH2]SCC1CCCOC1 + [H],392.6
C-H,CS[CH]C1CCCOC1 + [H],386.9
C-H,CSC[C]1CCCOC1 + [H],406.3
C-H,CSCC1[CH]CCOC1 + [H],416.4
C-H,CSCC1C[CH]COC1 + [H],419.5
C-H,CSCC1CC[CH]OC1 + [H],402.5
C-H,CSCC1[CH]OCCC1 + [H],402.5

**CCc1cc(S)ccn1**

bond,radicals formed,bond dissociation enthalpy (kJ/mol)
C-C,[CH3] + [CH2]c1cc(S)ccn1,332.0
C-C,[CH2]C + Sc1c[c]ncc1,414.6
C-S,CCc1c[c]ccn1 + [SH],367.1
C-H,[CH2]Cc1cc(S)ccn1 + [H],426.4
C-H,C[CH]c1cc(S)ccn1 + [H],367.5
C-H,CCc1[c]c(S)ccn1 + [H],472.2
S-H,CCc1cc([S])ccn1 + [H],350.7
C-H,CCc1cc(S)[c]cn1 + [H],475.9
C-H,CCc1cc(S)c[c]n1 + [H],447.1

**CC(O)O**

bond,radicals formed,bond dissociation enthalpy (kJ/mol)
C-C,[CH3] + O[CH]O,384.9
C-O,C[CH]O + [OH],418.7
C-H,[CH2]C(O)O + [H],432.1
C-H,C[C](O)O + [H],401.4
O-H,CC([O])O + [H],443.4